Calculated torsional profiles (gas phase, the rest relaxed at each angle, atoms numbered as in the SMILES, hydrogens last, machine-learned potential, ±0.1 kcal/mol)

FC(F)(F)O[C@@H]1CCN1

C2-O5-C6-C7 angle (degrees): relative energy (kcal/mol)
0: 4.1
30: 3.9
60: 3.4
90: 3.8
120: 3.2
150: 1.4
180: 0.0
210: 0.6
240: 0.9
270: 0.6
300: 2.0
330: 3.5

C[C@@H](C=O)c1ccc(C#N)cc1

C1-C2-C5-C6 angle (degrees): relative energy (kcal/mol)
0: 1.5
30: 3.9
60: 2.0
90: 0.3
120: 0.0
150: 0.5
180: 1.5
210: 3.9
240: 2.1
270: 0.4
300: 0.0
330: 0.5

FC(F)[C@@H]1CS1

F1-C2-C4-C5 angle (degrees): relative energy (kcal/mol)
0: 3.3
30: 1.5
60: 2.9
90: 4.9
120: 2.9
150: 0.0
180: 0.8
210: 2.9
240: 2.1
270: 1.0
300: 2.7
330: 5.1